Vibrations of C=C[C@@H](CO)[P@](C)CC(C)(C)[C@@H]1CC[C@@H]1C, C14H27OP (computed, gas phase, harmonic)

Frequencies (harmonic, cm-1): 33, 34, 50, 83, 93, 98, 128, 144, 155, 176, 191, 211, 224, 227, 240, 280, 290, 296, 318, 320, 328, 332, 361, 370, 394, 414, 449, 465, 494, 600, 606, 632, 692, 725, 740, 754, 797, 806, 858, 894, 899, 923, 924, 930, 949, 953, 957, 969, 981, 988, 1007, 1026, 1027, 1065, 1066, 1087, 1105, 1111, 1146, 1152, 1169, 1194, 1197, 1220, 1248, 1257, 1262, 1266, 1278, 1283, 1286, 1298, 1315, 1323, 1328, 1376, 1378, 1390, 1402, 1418, 1421, 1435, 1450, 1461, 1471, 1476, 1485, 1491, 1498, 1505, 1508, 1510, 1519, 1522, 1522, 1680, 2979, 3003, 3008, 3018, 3028, 3032, 3038, 3039, 3055, 3059, 3062, 3066, 3090, 3092, 3101, 3103, 3103, 3109, 3114, 3116, 3125, 3134, 3137, 3143, 3145, 3235, 3762
Zero-point energy: 1013 kJ/mol
Entropy at 298.15 K (vibrations below 60 cm^-1 counted as 60): 595.0 J/(mol K)
Rotational constants (GHz): 0.762, 0.238, 0.234